Deprotonation enthalpies, calculated (gas phase, 298.15 K, ±3 kJ/mol)

CC(=O)Nc1cc2cccc(CO)c2[nH]1:

ion formed: atom; deprotonation enthalpy (kJ/mol)
CC(=O)Nc1cc2cccc(CO)c2[n-]1: N; 1396
CC(=O)[N-]c1cc2cccc(CO)c2[nH]1: N; 1401
[CH2-]C(=O)Nc1cc2cccc(CO)c2[nH]1: C; 1485

CC(=O)Nc1cc2cccc(Cl)c2[nH]1:

CC(=O)[N-]c1cc2cccc(Cl)c2[nH]1: N; 1399
CC(=O)Nc1cc2cccc(Cl)c2[n-]1: N; 1412
[CH2-]C(=O)Nc1cc2cccc(Cl)c2[nH]1: C; 1486

CC(=O)Nc1cc2cccc(F)c2[nH]1:

CC(=O)[N-]c1cc2cccc(F)c2[nH]1: N; 1401
CC(=O)Nc1cc2cccc(F)c2[n-]1: N; 1415
[CH2-]C(=O)Nc1cc2cccc(F)c2[nH]1: C; 1487

CC(=O)Nc1cc2cccc(NC(C)=O)c2[nH]1:

CC(=O)Nc1cc2cccc(NC(C)=O)c2[n-]1: N; 1392
CC(=O)[N-]c1cc2cccc(NC(C)=O)c2[nH]1: N; 1398
CC(=O)[N-]c1cccc2cc(NC(C)=O)[nH]c12: N; 1415
[CH2-]C(=O)Nc1cc2cccc(NC(C)=O)c2[nH]1: C; 1480
[CH2-]C(=O)Nc1cccc2cc(NC(C)=O)[nH]c12: C; 1489

CC(=O)Nc1cc2cccc(O)c2[nH]1:

CC(=O)Nc1cc2cccc(O)c2[n-]1: N; 1403
CC(=O)[N-]c1cc2cccc(O)c2[nH]1: N; 1406
CC(=O)Nc1cc2cccc([O-])c2[nH]1: O; 1450
[CH2-]C(=O)Nc1cc2cccc(O)c2[nH]1: C; 1489

CC(=O)Nc1cc2cccc(OC(C)=O)c2[nH]1:

CC(=O)[N-]c1cc2cccc(OC(C)=O)c2[nH]1: N; 1398
CC(=O)Nc1cc2cccc(OC(C)=O)c2[n-]1: N; 1401
[CH2-]C(=O)Oc1cccc2cc(NC(C)=O)[nH]c12: C; 1482
[CH2-]C(=O)Nc1cc2cccc(OC(C)=O)c2[nH]1: C; 1487

CC(=O)Nc1cc2cccc(S(C)(=O)=O)c2[nH]1:

CC(=O)[N-]c1cc2cccc(S(C)(=O)=O)c2[nH]1: N; 1385
CC(=O)Nc1cc2cccc(S(C)(=O)=O)c2[n-]1: N; 1387
[CH2-]C(=O)Nc1cc2cccc(S(C)(=O)=O)c2[nH]1: C; 1473
[CH2-]S(=O)(=O)c1cccc2cc(NC(C)=O)[nH]c12: C; 1501

CC(=O)Nc1cc2cccc([N+](=O)[O-])c2[nH]1:

CC(=O)[N-]c1cc2cccc([N+](=O)[O-])c2[nH]1: N; 1384
CC(=O)Nc1cc2cccc([N+](=O)[O-])c2[n-]1: N; 1404
[CH2-]C(=O)Nc1cc2cccc([N+](=O)[O-])c2[nH]1: C; 1475